# Bond strengths, computed (isolated molecules, 298.15 K, from a machine-learned potential, ±0.03 eV)

## FC(F)(F)c1ccc(-n2cccc2)cc1

bond: radicals formed; bond dissociation enthalpy (eV)
- C-N: FC(F)(F)c1cc[c]cc1 + C1=C[N]C=C1; 4.127
- C-C: F[C](F)F + [c]1ccc(-n2cccc2)cc1; 4.816
- C-H: FC(F)(F)c1c[c]c(-n2cccc2)cc1 + hydrogen atom ([H]); 4.937
- C-H: FC(F)(F)c1[c]cc(-n2cccc2)cc1 + hydrogen atom ([H]); 4.954
- C-F: fluorine atom ([F]) + F[C](F)c1ccc(-n2cccc2)cc1; 5.162
- C-H: FC(F)(F)c1ccc(-n2c[c]cc2)cc1 + hydrogen atom ([H]); 5.184
- C-H: FC(F)(F)c1ccc(-n2[c]ccc2)cc1 + hydrogen atom ([H]); 5.187

## CC(=O)Oc1ccnc(-c2ccccc2)n1

- C-O: acetyl radical (C[C]=O) + [O]c1ccnc(-c2ccccc2)n1; 3.706
- C-C: methyl radical ([CH3]) + O=[C]Oc1ccnc(-c2ccccc2)n1; 4.001
- C-O: CC([O])=O + [c]1ccnc(-c2ccccc2)n1; 4.237
- C-H: [CH2]C(=O)Oc1ccnc(-c2ccccc2)n1 + hydrogen atom ([H]); 4.269
- C-H: CC(=O)Oc1c[c]nc(-c2ccccc2)n1 + hydrogen atom ([H]); 4.652
- C-H: CC(=O)Oc1ccnc(-c2c[c]ccc2)n1 + hydrogen atom ([H]); 4.887
- C-H: CC(=O)Oc1ccnc(-c2cc[c]cc2)n1 + hydrogen atom ([H]); 4.890
- C-H: CC(=O)Oc1ccnc(-c2[c]cccc2)n1 + hydrogen atom ([H]); 4.942
- C-H: CC(=O)Oc1[c]cnc(-c2ccccc2)n1 + hydrogen atom ([H]); 4.986
- C-C: CC(=O)Oc1ccn[c]n1 + phenyl radical ([c]1ccccc1); 5.127